# Calculated conformers of OC[C@]12CCCC[C@H]1CCCC[C@H]2OC[C@@H]1O[C@H]2CCS[C@H]2CS1 (isolated molecules, atoms numbered as in the SMILES, hydrogens last, from a machine-learned potential, ±0.1 kcal/mol)

conformer	shape	ΔE (kcal/mol)
1	H25-O1-C2-C3 -178°; O1-C2-C3-C4 -177°; C12-C13-O14-C15 -69°; C13-O14-C15-C16 -164°; O14-C15-C16-O17 -174°; C2 on C3 axial; C13 on C3 equatorial; C9 on C8 axial; C15 on C16 equatorial; C19 on C18 axial; S21 on C22 equatorial	0.00
2	H25-O1-C2-C3 50°; O1-C2-C3-C4 -73°; C12-C13-O14-C15 -92°; C13-O14-C15-C16 -171°; O14-C15-C16-O17 173°	0.60
3	H25-O1-C2-C3 -176°; O1-C2-C3-C4 -176°; C12-C13-O14-C15 -94°; C13-O14-C15-C16 163°; O14-C15-C16-O17 -63°	1.94
4	H25-O1-C2-C3 -177°; O1-C2-C3-C4 -52°; C12-C13-O14-C15 -75°; C13-O14-C15-C16 -174°; O14-C15-C16-O17 64°	2.60